Conformers, computed (isolated molecules, atoms numbered as in the SMILES, hydrogens last, from a machine-learned potential, ±0.4 kJ/mol)

C(=N/OCCC[C@@H]1CCCSC1)/c1cn[nH]n1

conformer: shape, ΔE (kJ/mol)
1: C1-N2-O3-C4 174°; N2-O3-C4-C5 -73°; O3-C4-C5-C6 -60°; C4-C5-C6-C7 173°; C5-C6-C7-C8 -173°; C6 on C7 equatorial, 0.0
2: C1-N2-O3-C4 -174°; N2-O3-C4-C5 74°; O3-C4-C5-C6 59°; C4-C5-C6-C7 -174°; C5-C6-C7-C8 -64°; C6 on C7 equatorial, 0.5
3: C1-N2-O3-C4 176°; N2-O3-C4-C5 -74°; O3-C4-C5-C6 -176°; C4-C5-C6-C7 -172°; C5-C6-C7-C8 -63°; C6 on C7 equatorial, 2.5
4: C1-N2-O3-C4 -174°; N2-O3-C4-C5 72°; O3-C4-C5-C6 65°; C4-C5-C6-C7 -73°; C5-C6-C7-C8 -57°; C6 on C7 axial, 5.4
5: C1-N2-O3-C4 177°; N2-O3-C4-C5 -171°; O3-C4-C5-C6 57°; C4-C5-C6-C7 58°; C5-C6-C7-C8 -91°; C6 on C7 axial, 8.8

C(=N\OCCC[C@@H]1CCCSC1)/c1cn[nH]n1

1: C1-N2-O3-C4 178°; N2-O3-C4-C5 173°; O3-C4-C5-C6 -66°; C4-C5-C6-C7 175°; C5-C6-C7-C8 -174°; C6 on C7 equatorial, 0.0
2: C1-N2-O3-C4 -175°; N2-O3-C4-C5 74°; O3-C4-C5-C6 179°; C4-C5-C6-C7 -174°; C5-C6-C7-C8 -64°; C6 on C7 equatorial, 0.1
3: C1-N2-O3-C4 -177°; N2-O3-C4-C5 75°; O3-C4-C5-C6 -176°; C4-C5-C6-C7 -56°; C5-C6-C7-C8 -58°; C6 on C7 equatorial, 1.7
4: C1-N2-O3-C4 174°; N2-O3-C4-C5 -92°; O3-C4-C5-C6 67°; C4-C5-C6-C7 175°; C5-C6-C7-C8 -172°; C6 on C7 equatorial, 2.1
5: C1-N2-O3-C4 -178°; N2-O3-C4-C5 70°; O3-C4-C5-C6 80°; C4-C5-C6-C7 -69°; C5-C6-C7-C8 82°; C6 on C7 equatorial, 10.7

N#Cc1ccc([C@@H]2[C@H]3[C@H](S)[C@@H]23)cc1

1: C5-C6-C7-C8 -55°; C8-C9-S10-H19 81°, 0.0
2: C5-C6-C7-C8 125°; C8-C9-S10-H19 -35°, 3.5

O=S(=O)(N[C@@H]1CSCCC[C@@H]2CCN[C@@H]21)c1ccccc1

1: O1-S2-N4-C5 -57°; S2-N4-C5-C6 -105°; O1-S2-C16-C17 14°, 0.0
2: O1-S2-N4-C5 59°; S2-N4-C5-C6 -67°; O1-S2-C16-C17 164°; hydrogen bond N4-H···N14 2.15 Å, 3.6
3: O1-S2-N4-C5 -175°; S2-N4-C5-C6 -128°; O1-S2-C16-C17 34°, 10.9

O=S(=O)(N[C@@H]1CSCCC[C@@H]2CCN[C@H]21)c1ccccc1

1: O1-S2-N4-C5 50°; S2-N4-C5-C6 -98°; O1-S2-C16-C17 168°, 0.0
2: O1-S2-N4-C5 -20°; S2-N4-C5-C6 -71°; O1-S2-C16-C17 171°, 2.1
3: O1-S2-N4-C5 -177°; S2-N4-C5-C6 -95°; O1-S2-C16-C17 34°, 3.8
4: O1-S2-N4-C5 -170°; S2-N4-C5-C6 -121°; O1-S2-C16-C17 -37°, 6.7
5: O1-S2-N4-C5 31°; S2-N4-C5-C6 -88°; O1-S2-C16-C17 -10°, 9.6

O=S(=O)(N[C@@H]1CSCCC[C@H]2CCN[C@@H]21)c1ccccc1

1: O1-S2-N4-C5 -52°; S2-N4-C5-C6 -105°; O1-S2-C16-C17 16°, 0.0
2: O1-S2-N4-C5 -53°; S2-N4-C5-C6 -103°; O1-S2-C16-C17 13°, 2.2
3: O1-S2-N4-C5 52°; S2-N4-C5-C6 -88°; O1-S2-C16-C17 166°; hydrogen bond N4-H···N14 2.16 Å, 8.0
4: O1-S2-N4-C5 172°; S2-N4-C5-C6 -101°; O1-S2-C16-C17 -32°, 11.7
5: O1-S2-N4-C5 -60°; S2-N4-C5-C6 -115°; O1-S2-C16-C17 -172°; hydrogen bond N14-H···O1 2.21 Å, 15.1